Bonds broken and formed, calculated (isolated molecules, 298.15 K, bond dissociation enthalpies in kcal/mol, ±0.6 kcal/mol):

O=C(O)CC(=O)Oc1cccs1 + O -> O=C(O)CO + O=COc1cccs1; broken C-C in O=C(O)CC(=O)Oc1cccs1 85.4, O-H in O 118.6; formed C-O in O=C(O)CO 90.6, C-H in O=COc1cccs1 97.9; ΔH 204.0 - 188.5 = 15.5 kcal/mol